Computed forces (±0.9 kJ/mol/Å), one bond to hydrogen stretched or pressed. Atoms in the order of the SMILES, hydrogens last

molecule,bond,relaxed length (Å),length (Å),"force on H, away from its neighbour (kJ/mol/Å)",energy above the relaxed shape (kJ/mol)
N#Cc1ccc([C@H]2C=C[C@H](C(N)=O)C=C2)cc1,C5–H19,1.081,0.996,374.3,14.9